Conformers, calculated (gas phase, atoms numbered as in the SMILES, hydrogens last, ±0.004 eV):

C[C@H](S)c1cc2cc(CCCC3CCC3)ccc2cn1

conformer: shape | relative energy (eV)
1: C1-C2-S3-H25 -70°; C1-C2-C4-C5 -121°; C7-C8-C9-C10 -101°; C8-C9-C10-C11 180°; C9-C10-C11-C12 -180° | 0.000
2: C1-C2-S3-H25 -70°; C1-C2-C4-C5 -122°; C7-C8-C9-C10 99°; C8-C9-C10-C11 176°; C9-C10-C11-C12 61° | 0.017
3: C1-C2-S3-H25 -70°; C1-C2-C4-C5 -120°; C7-C8-C9-C10 -118°; C8-C9-C10-C11 66°; C9-C10-C11-C12 70° | 0.025
4: C1-C2-S3-H25 -179°; C1-C2-C4-C5 -134°; C7-C8-C9-C10 96°; C8-C9-C10-C11 179°; C9-C10-C11-C12 176° | 0.063
5: C1-C2-S3-H25 -179°; C1-C2-C4-C5 48°; C7-C8-C9-C10 -99°; C8-C9-C10-C11 -178°; C9-C10-C11-C12 -179° | 0.064

O=C(O)c1cccc(C(=O)CC2CC2)c1

1: O1-C2-O3-H16 0°; O1-C2-C4-C5 -180°; C7-C8-C9-O10 -2°; C8-C9-C11-C12 -176°; C9-C11-C12-C13 88° | 0.000
2: O1-C2-O3-H16 0°; O1-C2-C4-C5 -180°; C7-C8-C9-O10 -3°; C8-C9-C11-C12 -75°; C9-C11-C12-C13 -144° | 0.001
3: O1-C2-O3-H16 0°; O1-C2-C4-C5 0°; C7-C8-C9-O10 -2°; C8-C9-C11-C12 -176°; C9-C11-C12-C13 88° | 0.007
4: O1-C2-O3-H16 0°; O1-C2-C4-C5 0°; C7-C8-C9-O10 -5°; C8-C9-C11-C12 -74°; C9-C11-C12-C13 -145° | 0.008
5: O1-C2-O3-H16 0°; O1-C2-C4-C5 -1°; C7-C8-C9-O10 177°; C8-C9-C11-C12 -176°; C9-C11-C12-C13 158° | 0.026